**Reaction enthalpies from bond strengths (calculated, gas phase, 298.15 K, bond dissociation enthalpies in kcal/mol, ±0.5 kcal/mol)**

CS(=O)(=O)Cc1ccc(N)cc1 + [H][H] (hydrogen) → Nc1ccccc1 (aniline) + CS(C)(=O)=O (dimethyl sulfone); broken C-C in CS(=O)(=O)Cc1ccc(N)cc1 108.3, H-H in [H][H] (hydrogen) 104.1; formed C-H in Nc1ccccc1 (aniline) 113.6, C-H in CS(C)(=O)=O (dimethyl sulfone) 104.6; ΔH 212.4 - 218.2 = -5.8 kcal/mol

C[Si](C)(C)CS(C)(=O)=O + Cl (hydrogen chloride) → C[Si](C)(C)C(Cl)S(C)(=O)=O + [H][H] (hydrogen); broken C-H in C[Si](C)(C)CS(C)(=O)=O 100.0, Cl-H in Cl (hydrogen chloride) 103.0; formed C-Cl in C[Si](C)(C)C(Cl)S(C)(=O)=O 79.4, H-H in [H][H] (hydrogen) 104.1; ΔH 203.0 - 183.5 = 19.5 kcal/mol

CS(=O)CBr + N (ammonia) → NBr + CS(C)=O (dimethyl sulfoxide); broken Br-C in CS(=O)CBr 68.2, N-H in N (ammonia) 107.2; formed Br-N in NBr 52.1, C-H in CS(C)=O (dimethyl sulfoxide) 101.5; ΔH 175.4 - 153.6 = 21.8 kcal/mol